## Geometry, calculated (isolated molecules, Å, at the energy minimum)

### O=C([C@@H](CBr)OC(F)(F)F)N1[C@H](F)O[C@@H]([N+](=O)[O-])[C@H]1F, C7H6BrF5N2O5

Rotational constants (GHz): 0.316, 0.230, 0.182

26
O=C([C@@H](CBr)OC(F)(F)F)N1[C@H](F)O[C@@H]([N+](=O)[O-])[C@H]1F
C 1.81 -1.79 -0.04
C 2.31 0.30 -0.65
H 2.83 1.18 -0.30
F 0.44 -0.88 1.65
F -2.47 -0.24 2.50
H -3.18 1.28 -1.53
N 2.09 -2.79 1.04
C -2.16 0.80 1.76
H -1.77 1.99 -2.37
Br -1.76 -0.48 -2.54
C -1.37 1.36 -0.37
H -0.36 -1.41 -0.10
H 1.71 -2.36 -0.96
O 1.29 -3.72 1.04
O 0.63 2.35 -1.10
F -1.17 1.47 2.34
C 0.55 -0.99 0.29
F -3.22 1.62 1.71
F 2.42 0.25 -2.01
O 2.84 -0.85 -0.10
O 3.02 -2.61 1.79
H -1.60 2.35 0.03
N 0.91 0.27 -0.30
O -1.83 0.35 0.53
C 0.14 1.37 -0.60
C -2.10 1.22 -1.69

### O=C([C@@H](CBr)OC(F)(F)F)N1[C@H](F)O[C@H]([N+](=O)[O-])[C@@H]1F, C7H6BrF5N2O5

Rotational constants (GHz): 0.365, 0.206, 0.164

26
O=C([C@@H](CBr)OC(F)(F)F)N1[C@H](F)O[C@H]([N+](=O)[O-])[C@@H]1F
H -0.46 2.33 -1.33
F -1.19 -0.38 1.65
C -0.93 1.79 -0.51
C -0.88 2.53 0.84
N -0.24 0.59 -0.21
H 0.76 -0.05 1.55
C -0.16 0.39 1.22
Br 3.32 -0.02 0.14
O -2.87 2.18 2.04
O 0.35 0.30 -2.37
C 2.57 -1.27 -1.14
N -2.29 2.90 1.26
C -0.08 -3.02 0.30
C 1.08 -1.43 -0.97
H 3.07 -2.22 -0.99
O 0.81 -2.00 0.31
H 0.73 -2.10 -1.76
F -2.23 1.54 -0.88
F -1.23 -2.68 -0.27
O -2.72 3.91 0.74
H -0.35 3.47 0.80
H 2.78 -0.87 -2.12
F 0.39 -4.07 -0.37
O -0.28 1.67 1.75
F -0.30 -3.38 1.55
C 0.36 -0.11 -1.23

### O=C([C@@H](CCO)c1nn[nH]n1)[C@@]12CCCCC[C@@H]1CCCC2, C16H26N4O2

Rotational constants (GHz): 0.327, 0.279, 0.227

48
O=C([C@@H](CCO)c1nn[nH]n1)[C@@]12CCCCC[C@@H]1CCCC2
C 0.62 1.16 0.19
H 2.33 1.37 3.22
N -3.03 1.66 2.34
C 0.73 1.42 -3.03
H 1.90 -0.69 -1.96
C -2.19 -0.07 1.40
H 2.95 1.75 1.62
H 0.54 -1.75 -1.68
C -2.00 -3.16 -0.87
C 2.52 -0.35 1.92
H -3.48 -2.03 0.19
C 1.46 2.12 -0.67
H -0.22 2.87 -1.77
H 1.88 -0.96 2.55
C 2.30 -0.72 0.46
H -0.16 -0.48 -3.44
H 1.63 3.03 -0.08
H -3.02 -2.35 -2.32
H 3.55 -0.58 2.20
N -2.82 0.68 3.20
H 1.33 3.37 -2.40
H 0.11 0.87 2.28
H -3.04 0.77 4.18
H 3.04 -0.21 -0.16
H -2.59 -4.07 -0.87
H -0.95 -3.44 -0.76
C 0.91 -0.33 -0.08
N -2.30 -0.42 2.68
C -1.64 -0.95 0.33
N -2.63 1.19 1.18
H 0.57 2.51 1.87
H 2.44 -1.79 0.31
H 1.75 1.17 -3.35
C -2.42 -2.27 0.28
H 2.45 1.71 -0.87
H -1.75 -0.41 -0.60
C 0.79 2.52 -1.98
C -0.14 -1.22 0.59
O 0.16 -2.19 1.25
C 0.81 1.46 1.69
H -0.94 0.39 -2.16
H -0.43 1.36 -0.04
H 0.22 1.80 -3.91
C 0.04 0.14 -2.57
O -2.09 -2.50 -2.13
C 2.23 1.13 2.16
H -2.28 -2.80 1.22
C 0.87 -0.71 -1.60

### O=C([C@@H](CCO)c1nn[nH]n1)[C@]12CCCCC[C@H]1CCCC2, C16H26N4O2

Rotational constants (GHz): 0.438, 0.228, 0.181

48
O=C([C@@H](CCO)c1nn[nH]n1)[C@]12CCCCC[C@H]1CCCC2
H -2.18 0.35 -2.47
C -0.50 2.58 -0.13
H -0.18 -2.58 -1.07
H -1.66 -1.41 0.87
C -1.22 0.01 -2.86
H 0.58 -2.41 2.34
C -0.09 0.16 -1.82
C -0.10 2.69 -1.60
C -1.91 -2.43 -2.38
C 0.94 -1.50 2.83
H 0.61 -0.66 -1.99
H 0.48 3.59 -1.77
C -0.59 0.01 -0.36
H -2.57 -0.81 -0.48
H 2.91 3.29 2.93
N 1.04 2.86 3.63
N 0.27 1.83 3.40
O 3.17 -2.08 1.94
N 2.14 2.64 2.94
H 0.41 2.58 0.48
C -1.27 -2.43 -1.00
O 1.65 -0.73 0.08
H -0.66 -0.22 2.26
C 0.69 1.46 -2.01
H -1.09 3.44 0.18
H -2.98 -2.24 -2.25
C 0.60 -0.34 0.54
C 0.40 -0.27 2.06
H -1.98 -1.43 -4.27
N 2.15 1.51 2.25
H 1.60 1.41 -1.40
H 2.60 -2.37 3.84
C 2.44 -1.62 3.06
H -1.00 2.78 -2.22
C -1.58 -1.16 -0.20
H -0.35 -1.76 -3.70
H -0.99 0.65 -3.71
H 1.01 1.53 -3.05
H -1.60 1.22 1.15
H -1.83 -3.43 -2.81
C 0.96 1.02 2.56
H 2.89 -1.55 1.18
H -2.23 1.37 -0.47
H -1.65 -3.29 -0.44
H 2.84 -0.68 3.43
C -1.35 -1.43 -3.38
C -1.30 1.30 0.10
H 0.47 -1.46 3.81

### O=C(C(F)(F)F)C1(S(=O)(=O)c2nnon2)CC1, C6H4F3N3O4S

Rotational constants (GHz): 0.752, 0.324, 0.285

21
O=C(C(F)(F)F)C1(S(=O)(=O)c2nnon2)CC1
C 1.31 0.20 -0.21
H -0.35 -0.95 -2.10
O 1.78 -0.25 0.80
C 2.27 0.55 -1.38
N -0.83 -2.89 2.30
H -1.61 1.79 -1.34
O -2.39 0.83 0.83
O -0.46 -2.23 3.48
F 1.86 -0.02 -2.52
N -0.44 -0.90 3.24
O -0.33 1.74 1.88
S -1.00 0.74 1.14
H -0.06 1.56 -2.30
C -0.93 -0.30 -1.46
H -1.89 -0.67 -1.14
C -0.79 -0.80 2.00
F 2.29 1.87 -1.56
N -1.03 -2.02 1.42
C -0.76 1.16 -1.57
C -0.14 0.45 -0.38
F 3.49 0.14 -1.12

### O=C([C@@H](O)Cn1cncc1O)[C@@H]1CCCS[C@H]2CCN[C@@H]21, C14H21N3O3S

Rotational constants (GHz): 0.562, 0.200, 0.170

42
O=C([C@@H](O)Cn1cncc1O)[C@@H]1CCCS[C@H]2CCN[C@@H]21
C -0.96 0.70 -3.03
H -2.91 2.05 1.05
N 2.93 -0.91 1.30
H -3.95 0.90 1.86
N 0.50 1.43 -1.29
H 1.17 1.20 -3.28
C -1.72 0.51 -1.72
C 0.50 0.70 -2.58
C 4.17 -0.43 -0.44
H 0.90 -3.01 0.71
H -1.19 -0.07 -3.76
H -5.01 1.29 -0.20
H 0.86 -0.31 -2.41
H -1.84 -0.56 -1.52
C -0.71 0.41 0.67
H -0.20 1.05 1.39
H -1.21 1.67 -3.47
C 0.06 -0.89 0.57
C 3.74 -1.97 0.99
O 2.56 1.26 0.45
C -4.06 0.75 -0.24
H 0.53 2.42 -1.50
H 1.85 1.29 -0.24
S -3.35 1.27 -1.82
C -0.82 1.17 -0.65
C -2.10 0.03 1.26
H 4.66 0.05 -1.27
O 0.80 -2.89 1.66
H 3.73 -2.88 1.56
H -1.26 2.14 -0.40
H -2.41 -0.94 0.86
C 3.20 0.07 0.37
H 1.74 0.21 2.55
N 4.50 -1.71 -0.04
H -1.98 -0.11 2.33
C -3.25 1.01 1.02
C 0.60 -1.52 1.86
H 2.24 -1.36 3.20
O 0.21 -1.50 -0.47
H -4.30 -0.32 -0.30
H -0.14 -1.38 2.65
C 1.90 -0.84 2.31